## Enthalpies of isomers, calculated (isolated molecules, 298.15 K)

### CFN3S (±0.013 eV)

isomer: ΔH relative to the lowest isomer listed (eV)
- Fc1nnsn1: 0.000
- Fc1nnns1: 0.751

### C4H14OSi2 (±0.014 eV)

- C[Si](C)(C)CO[SiH3]: 0.000
- CC(C)CO[SiH2][SiH3]: 1.065
- C[Si](C)(C)[SiH2]CO: 1.081
- CO[SiH2][Si](C)(C)C: 0.068

### C14H21N3O2S (±0.013 eV)

- O=S(=O)(N[C@@H]1CN[C@@H]2CCCC[C@@H]2C1)c1cccnc1: 0.056
- O=S(=O)(N[C@@H]1CN[C@H]2CCCC[C@H]2C1)c1cccnc1: 0.131
- O=S(=O)(N[C@@H]1CN[C@@H]2CCCC[C@H]2C1)c1cccnc1: 0.000
- O=S(=O)(N[C@@H]1CN[C@H]2CCCC[C@@H]2C1)c1cccnc1: 0.022

### C6H11F2NS (±0.02 eV)

- C[C@@]1(S)CC[C@H](F)[C@H](F)N1: 0.000
- CN(C)CC(F)(F)[C@@H]1CS1: 1.181
- FC(F)[C@@H]1CCCNCS1: 0.627

### C8H9BrO2 (±0.009 eV)

- O=C(O)C[C@H]1C=C[C@@H](Br)C=C1: 0.000
- O=C(O)C[C@H]1C=C[C@H](Br)C=C1: 0.013

### C4H7NO7S (±0.02 eV)

- CS(=O)(=O)[C@@H](O)C(=O)OC[N+](=O)[O-]: 0.000
- CS(=O)(=O)COC(=O)[C@@H](O)[N+](=O)[O-]: 0.014

### C10H17NO3S (±0.011 eV)

- C=C[C@@H]1CC[C@@H](S(C)(=O)=O)[C@@H](C(N)=O)C1: 0.076
- C=C[C@@H]1CC[C@@H](S(C)(=O)=O)[C@H](C(N)=O)C1: 0.000
- C=C[C@@H]1CC[C@H](S(C)(=O)=O)[C@H](C(N)=O)C1: 0.088
- C=C[C@@H]1CC[C@H](S(C)(=O)=O)[C@@H](C(N)=O)C1: 0.145

### C13H17N3O2 (±0.012 eV)

- C=C[C@@H]1C[C@H](N)CC[C@H]1OC(=O)c1cccnn1: 0.017
- C=C[C@@H]1C[C@H](N)CC[C@@H]1OC(=O)c1cccnn1: 0.013
- C=C[C@@H]1C[C@@H](N)CC[C@@H]1OC(=O)c1cccnn1: 0.000
- C=C[C@@H]1C[C@@H](N)CC[C@H]1OC(=O)c1cccnn1: 0.061